## Calculated bond strengths (gas phase, 298.15 K, machine-learned potential, ±0.019 eV)

### CS(=O)CC[N+](=O)[O-]

bond: radicals formed; bond dissociation enthalpy (eV)
- C-H: [CH2]S(=O)CC[N+](=O)[O-] + [H] (hydrogen atom); 4.376
- C-H: CS(=O)[CH]C[N+](=O)[O-] + [H] (hydrogen atom); 4.251
- C-H: CS(=O)C[CH][N+](=O)[O-] + [H] (hydrogen atom); 4.105
- C-C: [CH2]S(C)=O + [CH2][N+](=O)[O-]; 3.868
- C-N: [CH2]CS(C)=O + O=[N+][O-]; 2.549
- C-S: [CH3] (methyl radical) + O=[S]CC[N+](=O)[O-]; 2.376
- C-S: C[S]=O + [CH2]C[N+](=O)[O-]; 2.336

### CS(=O)CCc1ccc(Cl)cc1

- C-H: CS(=O)CCc1c[c]c(Cl)cc1 + [H] (hydrogen atom); 4.958
- C-H: CS(=O)CCc1[c]cc(Cl)cc1 + [H] (hydrogen atom); 4.878
- C-C: [CH2]CS(C)=O + Clc1cc[c]cc1; 4.452
- C-H: [CH2]S(=O)CCc1ccc(Cl)cc1 + [H] (hydrogen atom); 4.393
- C-H: CS(=O)[CH]Cc1ccc(Cl)cc1 + [H] (hydrogen atom); 4.255
- C-Cl: CS(=O)CCc1cc[c]cc1 + [Cl] (chlorine atom); 4.213
- C-H: CS(=O)C[CH]c1ccc(Cl)cc1 + [H] (hydrogen atom); 3.789
- C-C: [CH2]S(C)=O + [CH2]c1ccc(Cl)cc1; 3.386
- C-S: C[S]=O + [CH2]Cc1ccc(Cl)cc1; 2.399
- C-S: [CH3] (methyl radical) + O=[S]CCc1ccc(Cl)cc1; 2.368

### CS(=O)CCc1ccc(F)cc1

- C-F: CS(=O)CCc1cc[c]cc1 + [F] (fluorine atom); 5.491
- C-H: CS(=O)CCc1c[c]c(F)cc1 + [H] (hydrogen atom); 4.989
- C-H: CS(=O)CCc1[c]cc(F)cc1 + [H] (hydrogen atom); 4.881
- C-C: [CH2]CS(C)=O + Fc1cc[c]cc1; 4.454
- C-H: [CH2]S(=O)CCc1ccc(F)cc1 + [H] (hydrogen atom); 4.368
- C-H: CS(=O)[CH]Cc1ccc(F)cc1 + [H] (hydrogen atom); 4.257
- C-H: CS(=O)C[CH]c1ccc(F)cc1 + [H] (hydrogen atom); 3.811
- C-C: [CH2]S(C)=O + [CH2]c1ccc(F)cc1; 3.402
- C-S: C[S]=O + [CH2]Cc1ccc(F)cc1; 2.401
- C-S: [CH3] (methyl radical) + O=[S]CCc1ccc(F)cc1; 2.367

### CS(=O)CCc1ccncc1

- C-H: CS(=O)CCc1[c]cncc1 + [H] (hydrogen atom); 4.925
- C-H: CS(=O)CCc1c[c]ncc1 + [H] (hydrogen atom); 4.661
- C-C: [CH2]CS(C)=O + [c]1ccncc1; 4.404
- C-H: [CH2]S(=O)CCc1ccncc1 + [H] (hydrogen atom); 4.396
- C-H: CS(=O)[CH]Cc1ccncc1 + [H] (hydrogen atom); 4.255
- C-H: CS(=O)C[CH]c1ccncc1 + [H] (hydrogen atom); 3.826
- C-C: [CH2]S(C)=O + [CH2]c1ccncc1; 3.424
- C-S: C[S]=O + [CH2]Cc1ccncc1; 2.389
- C-S: [CH3] (methyl radical) + O=[S]CCc1ccncc1; 2.368

### CC(C)(C)CCl

- C-H: [CH2]C(C)(C)CCl + [H] (hydrogen atom); 4.434
- C-H: CC(C)(C)[CH]Cl + [H] (hydrogen atom); 4.261
- C-C: C[C](C)C (tert-butyl radical) + [CH2]Cl; 3.759
- C-Cl: [CH2]C(C)(C)C + [Cl] (chlorine atom); 3.732
- C-C: [CH3] (methyl radical) + C[C](C)CCl; 3.710

### CC(C)CCl

- C-H: [CH2]C(C)CCl + [H] (hydrogen atom); 4.421
- C-H: CC(C)[CH]Cl + [H] (hydrogen atom); 4.247
- C-H: C[C](C)CCl + [H] (hydrogen atom); 4.116
- C-C: C[CH]C (isopropyl radical) + [CH2]Cl; 3.795
- C-C: [CH3] (methyl radical) + C[CH]CCl; 3.793
- C-Cl: [CH2]C(C)C + [Cl] (chlorine atom); 3.707

### CCl (chloromethane)

- C-H: [CH2]Cl + [H] (hydrogen atom); 4.299
- C-Cl: [CH3] (methyl radical) + [Cl] (chlorine atom); 3.625

### C[Si](C)(C)CCl

- C-H: [CH2][Si](C)(C)CCl + [H] (hydrogen atom); 4.382
- C-H: C[Si](C)(C)[CH]Cl + [H] (hydrogen atom); 4.099
- C-Si: [CH3] (methyl radical) + C[Si](C)CCl; 4.009
- C-Si: C[Si](C)C + [CH2]Cl; 3.860
- C-Cl: [CH2][Si](C)(C)C + [Cl] (chlorine atom); 3.549